Acidities (calculated, gas phase, 298.15 K, ±2 kJ/mol)

CN(C)C(C#N)CC(F)F

{"ion_formed": "CN(C)[C-](C#N)CC(F)F", "atom": "C", "deprotonation_enthalpy_kj_per_mol": 1525}

C#CCNc1cccc(S)c1

{"ion_formed": "C#CCNc1cccc([S-])c1", "atom": "S", "deprotonation_enthalpy_kj_per_mol": 1420}
{"ion_formed": "C#CC[N-]c1cccc(S)c1", "atom": "N", "deprotonation_enthalpy_kj_per_mol": 1487}
{"ion_formed": "[C-]#CCNc1cccc(S)c1", "atom": "C", "deprotonation_enthalpy_kj_per_mol": 1543}

CC(=O)CC(=O)NCC(C)(C)C

{"ion_formed": "CC(=O)[CH-]C(=O)NCC(C)(C)C", "atom": "C", "deprotonation_enthalpy_kj_per_mol": 1420}
{"ion_formed": "[CH2-]C(=O)CC(=O)NCC(C)(C)C", "atom": "C", "deprotonation_enthalpy_kj_per_mol": 1465}
{"ion_formed": "CC(=O)CC(=O)[N-]CC(C)(C)C", "atom": "N", "deprotonation_enthalpy_kj_per_mol": 1470}

NCc1cccc(C(=O)CC(N)=O)c1

{"ion_formed": "NCc1cccc(C(=O)[CH-]C(N)=O)c1", "atom": "C", "deprotonation_enthalpy_kj_per_mol": 1404}
{"ion_formed": "[NH-]C(=O)CC(=O)c1cccc(CN)c1", "atom": "N", "deprotonation_enthalpy_kj_per_mol": 1471}
{"ion_formed": "[NH-]Cc1cccc(C(=O)CC(N)=O)c1", "atom": "N", "deprotonation_enthalpy_kj_per_mol": 1592}

CS(=O)(=O)CC(=O)c1cccc(C2CC2)c1

{"ion_formed": "CS(=O)(=O)[CH-]C(=O)c1cccc(C2CC2)c1", "atom": "C", "deprotonation_enthalpy_kj_per_mol": 1411}
{"ion_formed": "[CH2-]S(=O)(=O)CC(=O)c1cccc(C2CC2)c1", "atom": "C", "deprotonation_enthalpy_kj_per_mol": 1509}

CSc1cocc1NC(C)=O

{"ion_formed": "CSc1cocc1[N-]C(C)=O", "atom": "N", "deprotonation_enthalpy_kj_per_mol": 1450}
{"ion_formed": "[CH2-]C(=O)Nc1cocc1SC", "atom": "C", "deprotonation_enthalpy_kj_per_mol": 1545}

N#Cc1ccc(C=CCOO)cc1

{"ion_formed": "N#Cc1ccc(C=CCO[O-])cc1", "atom": "O", "deprotonation_enthalpy_kj_per_mol": 1495}

OB(O)CCC1(Cl)CCCC1C=Cc1ccccc1

{"ion_formed": "[O-]B(O)CCC1(Cl)CCCC1C=Cc1ccccc1", "atom": "O", "deprotonation_enthalpy_kj_per_mol": 1483}

O=C(CC1CCC1)NCc1ccc([N+](=O)[O-])cc1

{"ion_formed": "O=C(CC1CCC1)[N-]Cc1ccc([N+](=O)[O-])cc1", "atom": "N", "deprotonation_enthalpy_kj_per_mol": 1444}
{"ion_formed": "O=C([CH-]C1CCC1)NCc1ccc([N+](=O)[O-])cc1", "atom": "C", "deprotonation_enthalpy_kj_per_mol": 1512}

C=C(C)C1CCC=C1NC(C)=O

{"ion_formed": "C=C(C)C1CCC=C1[N-]C(C)=O", "atom": "N", "deprotonation_enthalpy_kj_per_mol": 1473}
{"ion_formed": "C=C(C)C1CCC=C1NC([CH2-])=O", "atom": "C", "deprotonation_enthalpy_kj_per_mol": 1551}